Conformers, calculated (isolated molecules, atoms numbered as in the SMILES, hydrogens last, ±0.1 kcal/mol)

**Cc1nnncc1S(=O)(=O)N[C@@H]1C[C@@H]2CCCC[C@H]21**

| conformer | shape | relative energy (kcal/mol) |
| --- | --- | --- |
| 1 | C6-C7-S8-O9 0°; C7-S8-N11-C12 80°; S8-N11-C12-C13 68°; C13 on C14 equatorial; C12 on C19 equatorial | 0.00 |
| 2 | C6-C7-S8-O9 -1°; C7-S8-N11-C12 87°; S8-N11-C12-C13 -72°; C13 on C14 equatorial; C12 on C19 equatorial | 0.38 |
| 3 | C6-C7-S8-O9 126°; C7-S8-N11-C12 -119°; S8-N11-C12-C13 -94°; C13 on C14 equatorial; C12 on C19 equatorial | 0.38 |
| 4 | C6-C7-S8-O9 -126°; C7-S8-N11-C12 127°; S8-N11-C12-C13 -177°; C13 on C14 equatorial; C12 on C19 equatorial | 0.47 |
| 5 | C6-C7-S8-O9 -110°; C7-S8-N11-C12 97°; S8-N11-C12-C13 -172°; C13 on C14 equatorial; C12 on C19 equatorial | 0.62 |

**Cc1nnncc1S(=O)(=O)N[C@@H]1C[C@H]2CCCC[C@H]21**

| conformer | shape | relative energy (kcal/mol) |
| --- | --- | --- |
| 1 | C6-C7-S8-O9 -132°; C7-S8-N11-C12 -62°; S8-N11-C12-C13 -159° | 0.00 |
| 2 | C6-C7-S8-O9 128°; C7-S8-N11-C12 98°; S8-N11-C12-C13 -72° | 0.22 |
| 3 | C6-C7-S8-O9 1°; C7-S8-N11-C12 87°; S8-N11-C12-C13 -172° | 1.21 |
| 4 | C6-C7-S8-O9 -129°; C7-S8-N11-C12 -90°; S8-N11-C12-C13 179° | 1.35 |
| 5 | C6-C7-S8-O9 -110°; C7-S8-N11-C12 96°; S8-N11-C12-C13 178° | 1.47 |

**C/C(=C/P(C)C)C1CC1**

| conformer | shape | relative energy (kcal/mol) |
| --- | --- | --- |
| 1 | C2-C3-P4-C5 169°; C1-C2-C7-C8 19° | 0.00 |
| 2 | C2-C3-P4-C5 137°; C1-C2-C7-C8 -135° | 1.77 |
| 3 | C2-C3-P4-C5 111°; C1-C2-C7-C8 109° | 2.27 |

**C/C(=C\P(C)C)C1CC1**

| conformer | shape | relative energy (kcal/mol) |
| --- | --- | --- |
| 1 | C2-C3-P4-C5 129°; C1-C2-C7-C8 159° | 0.00 |
| 2 | C2-C3-P4-C5 58°; C1-C2-C7-C8 157° | 5.05 |

**C[C@@H](CN)OC(=O)CCC#N**

| conformer | shape | relative energy (kcal/mol) |
| --- | --- | --- |
| 1 | C1-C2-C3-N4 -177°; C2-C3-N4-H18 174°; C1-C2-O5-C6 81°; C2-O5-C6-O7 -1°; O5-C6-C8-C9 -178° | 0.00 |
| 2 | C1-C2-C3-N4 -177°; C2-C3-N4-H18 60°; C1-C2-O5-C6 85°; C2-O5-C6-O7 -1°; O5-C6-C8-C9 -15° | 0.12 |
| 3 | C1-C2-C3-N4 -177°; C2-C3-N4-H18 -57°; C1-C2-O5-C6 88°; C2-O5-C6-O7 -2°; O5-C6-C8-C9 -110° | 0.18 |
| 4 | C1-C2-C3-N4 58°; C2-C3-N4-H18 55°; C1-C2-O5-C6 153°; C2-O5-C6-O7 -1°; O5-C6-C8-C9 -178° | 0.94 |
| 5 | C1-C2-C3-N4 59°; C2-C3-N4-H18 -63°; C1-C2-O5-C6 79°; C2-O5-C6-O7 1°; O5-C6-C8-C9 150° | 1.09 |

**C[S@@](=O)[C@@H]1C[C@H]1/C=C/C=O**

| conformer | shape | relative energy (kcal/mol) |
| --- | --- | --- |
| 1 | C1-S2-C4-C5 -81°; C5-C6-C7-C8 -4°; C7-C8-C9-O10 -178° | 0.00 |
| 2 | C1-S2-C4-C5 -79°; C5-C6-C7-C8 74°; C7-C8-C9-O10 178° | 0.19 |
| 3 | C1-S2-C4-C5 158°; C5-C6-C7-C8 -150°; C7-C8-C9-O10 -180° | 0.38 |
| 4 | C1-S2-C4-C5 -82°; C5-C6-C7-C8 -148°; C7-C8-C9-O10 0° | 0.41 |
| 5 | C1-S2-C4-C5 159°; C5-C6-C7-C8 -12°; C7-C8-C9-O10 -4° | 3.71 |